Computed conformers of CS(=O)(=O)CC(O)(O)F (gas phase, atoms numbered as in the SMILES, hydrogens last, from a machine-learned potential, ±0.4 kJ/mol):

conformer	shape	energy above the lowest (kJ/mol)
1	C1-S2-C5-C6 -79°; S2-C5-C6-O7 177°; C5-C6-O7-H15 160°; C5-C6-O8-H16 48°; hydrogen bond O8-H···O4 1.89 Å	0.00
2	C1-S2-C5-C6 -79°; S2-C5-C6-O7 -60°; C5-C6-O7-H15 46°; C5-C6-O8-H16 -170°; hydrogen bond O7-H···O4 1.88 Å	3.32
3	C1-S2-C5-C6 155°; S2-C5-C6-O7 175°; C5-C6-O7-H15 163°; C5-C6-O8-H16 54°; hydrogen bond O8-H···O3 1.92 Å	13.90
4	C1-S2-C5-C6 -155°; S2-C5-C6-O7 -64°; C5-C6-O7-H15 167°; C5-C6-O8-H16 -50°; hydrogen bond O8-H···O3 1.89 Å	16.79